**Electron affinities of radicals, calculated (isolated molecules, 298.15 K, ±2 kJ/mol)**

radical,anion,electron affinity (kJ/mol)
[O]CCN=CC=Cc1cccs1,[O-]CCN=CC=Cc1cccs1,219
[CH2]C(=O)OCN=CCCO,[CH2-]C(=O)OCN=CCCO,215
CC(=O)OCN=CCC[O],CC(=O)OCN=CCC[O-],217
C[N]C(=O)C(N)C#N,C[N-]C(=O)C(N)C#N,324
CNC(=O)[C](N)C#N,CNC(=O)[C-](N)C#N,195
CNC(=O)C([NH])C#N,CNC(=O)C([NH-])C#N,223